Bonds broken and formed (computed, gas phase, 298.15 K, bond dissociation enthalpies in kJ/mol, machine-learned potential, ±1.8 kJ/mol)

BrC1=NNCC1 + ammonia (N) → NC1=NNCC1 + hydrogen bromide (Br)
Broken: C-Br in BrC1=NNCC1 340, N-H in ammonia (N) 449
Formed: C-N in NC1=NNCC1 449, Br-H in hydrogen bromide (Br) 365
ΔH = 789 - 814 = -25 kJ/mol